# Enthalpies of isomers of C14H10FN5O2, calculated (gas phase, 298.15 K, ±0.3 kcal/mol)

| isomer | enthalpy above the lowest of these (kcal/mol) |
| --- | --- |
| O/N=C/c1c(F)cnnc1COc1cc2ccncc2cn1 | 0.0 |
| O/N=C\c1c(F)cnnc1COc1cc2ccncc2cn1 | 1.1 |